# Calculated isomers of C7H7F3O3 (gas phase, 298.15 K, ±1 kJ/mol)

{"isomer": "O=C(O)C/C=C\\C(=O)CC(F)(F)F", "delta_h_relative_to_the_lowest_isomer_listed_kj_per_mol": 1}
{"isomer": "O=C(O)C/C=C/C(=O)CC(F)(F)F", "delta_h_relative_to_the_lowest_isomer_listed_kj_per_mol": 0}